Computed proton affinities (gas phase, 298.15 K, from a machine-learned potential, ±2 kJ/mol):

**O=CC1=CC2C=CCC1C2**

ion formed	atom	proton affinity (kJ/mol)
[OH+]=CC1=CC2C=CCC1C2	O	864

**OC1=CC2C=CCC1C2**

ion formed	atom	proton affinity (kJ/mol)
[OH2+]C1=CC2C=CCC1C2	O	750

**OCC1=CC2C=CCC1C2**

ion formed	atom	proton affinity (kJ/mol)
[OH2+]CC1=CC2C=CCC1C2	O	808